Geometry, computed (isolated molecules, Å, at the energy minimum):

28
C8H15O3PS
H -1.205 -2.823 2.774
O 1.974 3.709 -0.448
C -1.928 0.570 1.447
H -2.534 -1.627 -1.571
H 2.470 1.761 1.279
O 0.739 -0.504 -0.429
H 1.776 2.471 -3.023
P -2.354 -1.100 0.803
H -1.170 1.077 0.853
H -3.347 -0.126 -1.154
C -2.442 -0.710 -0.989
H 1.761 -0.588 1.365
C 2.090 1.810 -2.218
C -0.463 -2.683 1.999
H 1.179 -2.465 0.076
H -2.836 1.172 1.440
H 0.493 -3.178 2.131
S 1.352 2.453 -0.749
H 3.170 1.828 -2.107
H -1.596 0.477 2.481
H 1.717 0.803 -2.380
C 1.849 1.339 0.505
H -1.588 -0.127 -1.334
C -0.721 -1.936 0.918
H -0.096 -2.187 -1.122
O -0.070 2.379 -0.918
C 1.472 0.056 0.542
C 0.309 -1.851 -0.171

Structure: C=C(CO/C=C\S(C)(=O)=O)P(C)C

16
C5H7NO2S
H 3.712 0.937 0.655
C 0.491 0.417 -0.651
C 1.020 -0.808 -0.365
H 0.484 -1.726 -0.551
C -1.746 0.933 -0.209
O -2.374 -1.299 -0.089
H -3.221 -1.548 0.286
H 2.937 -1.556 0.455
O -0.722 0.686 -1.188
S 1.586 1.703 -0.260
C 2.336 -0.707 0.172
C 2.764 0.583 0.288
H -1.455 1.784 0.412
H -2.631 1.159 -0.792
H -1.160 -0.412 1.154
N -2.020 -0.146 0.682

Structure: ONCOc1cccs1